## Electron affinities of radicals, calculated (gas phase, 298.15 K, ±2 kJ/mol)

radical: anion | electron affinity (kJ/mol)
- O=C([CH]Oc1ccccc1)N=CF: O=C([CH-]Oc1ccccc1)N=CF | 225
- O=C([CH][SiH3])N=COC(F)(F)F: O=C([CH-][SiH3])N=COC(F)(F)F | 281
- [O]CCC(=O)N=CC(=O)O: O=C(O)C=NC(=O)CC[O-] | 287
- O=C(O)C=NC(=O)[CH]CO: O=C(O)C=NC(=O)[CH-]CO | 306
- [O]C(=O)C=NC(=O)CCO: O=C([O-])C=NC(=O)CCO | 450